Boat cut from table salt, Na19Cl19, heated, 1.5 ps at each temperature, computed

| temperature (K) | bonds left from before heating | pieces | outcome |
| --- | --- | --- | --- |
| 300 | 96% | 1 | holds its shape |
| 700 | 83% | 1 | rearranges |
| 1100 | 72% | 1 | rearranges |
| 1600 | 51% | 2 | loses its order and sheds a piece |
| 2200 | 35% | 2 | loses its order and sheds a piece |

Pieces at the end of 1600 K: Na18Cl18 and NaCl

Relaxed (Å):
Na -3.49 -3.30 4.60
Na -5.17 -0.57 1.15
Cl -4.88 -1.31 3.54
Na -2.04 -3.20 -0.11
Cl -2.18 -3.84 2.38
Cl -2.83 -0.68 0.11
Na -2.31 -1.06 2.85
Cl 0.46 -2.86 -0.29
Na 0.41 -2.96 2.82
Cl -1.31 -2.07 5.36
Na -0.59 -1.84 7.97
Cl -1.28 -1.76 10.52
Na 0.31 -0.24 0.02
Cl 0.12 -0.13 2.64
Na 0.27 0.23 5.29
Cl -0.25 0.84 7.75
Na -0.60 0.78 10.33
Na 3.07 -2.58 0.10
Cl 3.00 -2.84 2.72
Cl 1.95 -2.54 8.42
Na 1.33 -1.90 10.89
Cl 2.94 0.15 0.07
Na 3.03 -0.13 2.83
Cl 2.82 0.58 5.39
Na 2.59 0.37 8.30
Cl 1.89 0.61 10.95
Cl 5.63 -2.76 -0.13
Na 5.85 -2.87 2.85
Cl 5.77 -2.92 5.49
Na 4.48 -2.67 7.69
Na 5.63 -0.05 0.17
Cl 5.79 0.04 2.91
Na 5.35 -0.30 5.63
Cl 5.17 -0.22 8.25
Na 8.21 -2.45 -0.13
Cl 8.56 -2.83 2.38
Cl 8.24 0.17 -0.19
Na 8.37 -0.27 2.39

Horse cut from silicon, H62Si51, heated, 1.5 ps at each temperature

| temperature (K) | bonds left from before heating | pieces | outcome |
| --- | --- | --- | --- |
| 300 | 100% | 1 | holds its shape |
| 700 | 100% | 1 | holds its shape |
| 1100 | 100% | 1 | holds its shape |
| 1600 | 100% | 1 | holds its shape |
| 2200 | 100% | 1 | bends but holds |

Spiral cut from potassium bromide, K11Br11

Root-mean-square spreads of the atoms along three axes (Å): as cut 7.0 × 4.5 × 1.6, relaxed 4.3 × 2.3 × 1.5

Energy released: 11.2 eV, ±2%

As cut (Å):
Br (-6.40, -6.39, 3.20); K (-6.38, -6.42, 6.40); K (-6.40, -3.21, 3.20); Br (-6.41, -3.22, 6.36); Br (-6.43, -0.03, 3.18); K (-3.19, -9.60, 6.41); K (-3.23, -6.36, 3.20); Br (-3.21, -6.40, 6.41); Br (-3.19, 3.22, 3.23); K (-3.17, 6.41, 3.22); Br (0.00, -9.60, 6.39); K (0.04, 6.41, 0.02); Br (0.02, 6.42, 3.22); K (3.21, -9.59, 6.41); Br (3.19, -9.63, 9.62); Br (3.20, 6.43, -0.01); K (3.22, 6.43, 3.17); K (6.42, -0.00, 0.01); Br (6.38, 3.20, -0.01); K (6.41, 6.41, 0.03); Br (9.61, -0.01, -0.02); K (9.61, 3.21, -0.04)

Relaxed (Å):
Br -6.61 -0.20 1.04
K -6.44 -2.57 3.06
K -4.96 1.51 3.19
Br -5.64 -0.71 5.31
Br -2.09 0.39 1.36
K -0.34 -2.38 1.86
K -4.08 -1.35 -0.19
Br -3.43 -3.31 2.21
Br 0.51 -0.83 4.52
K -2.67 -1.05 4.54
Br 2.32 -3.88 1.61
K -0.12 2.18 3.01
Br -2.44 2.13 5.13
K 3.69 -4.33 4.42
Br 4.72 -2.00 6.22
Br 2.22 2.94 4.92
K 0.19 1.52 6.73
K 7.24 -2.11 4.41
Br 5.86 -0.48 2.13
K 3.64 0.20 4.27
Br 6.50 -4.81 3.10
K 5.23 -3.19 0.78

Stick-man cut from silver, Ag48

Root-mean-square spreads of the atoms along three axes (Å): as cut 7.1 × 2.7 × 1.2, relaxed 3.8 × 2.5 × 1.8

Energy released: 14.6 eV, error not measured